## Conformers of CO[C@@H](F)Cc1ccc(F)cc1, calculated (isolated molecules, atoms numbered as in the SMILES, hydrogens last, from a machine-learned potential, ±0.1 kcal/mol)

conformer  shape                                                relative energy (kcal/mol)
1          C1-O2-C3-F4 70°; O2-C3-C5-C6 70°; C3-C5-C6-C7 -83°   0.00
2          C1-O2-C3-F4 66°; O2-C3-C5-C6 177°; C3-C5-C6-C7 81°   0.34
3          C1-O2-C3-F4 65°; O2-C3-C5-C6 -58°; C3-C5-C6-C7 89°   0.86
4          C1-O2-C3-F4 -67°; O2-C3-C5-C6 168°; C3-C5-C6-C7 83°  2.53